**Isomers, computed (isolated molecules, 298.15 K, from a machine-learned potential, ±1.4 kJ/mol)**

C16H18Br2N4O2

isomer	ΔH relative to the lowest isomer listed (kJ/mol)
N#Cc1ccc(Br)c(/N=C(/[C@H](/C=N\O)CO)[C@@H]2NCCC[C@@H]2Br)c1	10.1
N#Cc1ccc(Br)c(/N=C(/[C@H](/C=N/O)CO)[C@@H]2NCCC[C@@H]2Br)c1	0.0
N#Cc1ccc(Br)c(/N=C(/[C@H](/C=N/O)CO)[C@@H]2NCCC[C@H]2Br)c1	1.6
N#Cc1ccc(Br)c(/N=C(/[C@@H](/C=N\O)CO)[C@@H]2NCCC[C@H]2Br)c1	0.1

C12H14O3

isomer	ΔH relative to the lowest isomer listed (kJ/mol)
COC/C=C\c1cccc(OC(C)=O)c1	3.5
COC/C=C/c1cccc(OC(C)=O)c1	0.0

C17H22N2O3S

isomer	ΔH relative to the lowest isomer listed (kJ/mol)
O[C@@H](c1ccc2cn[nH]c2c1)[C@@]1(OC2CCCCC2)COSC1	0.0
O[C@@H](c1ccc2cn[nH]c2c1)[C@]1(OC2CCCCC2)COSC1	5.1